## Tautomeric equilibria, calculated (isolated molecules, 298.15 K, ±0.4 kcal/mol)

tautomer A: tautomer B | ΔH (A to B) (kcal/mol) | ΔG (A to B) (kcal/mol)
C=C(O)CC(C)CS: CC(=O)CC(C)CS | -11.5 | -12.5
CC(O)=CC(C)CS: CC(=O)CC(C)CS | -11.3 | -11.8
ON=c1[nH]cns1: ONc1ncns1 | -3.5 | -3.2
ON=c1nc[nH]s1: ONc1ncns1 | -10.1 | -9.9
NCCC(N)C=C(O)O: NCCC(N)CC(=O)O | -18.4 | -19.2
N=CC(O)C1CO1: NCC(=O)C1CO1 | -5.9 | -6.8
NC=C(O)C1CO1: NCC(=O)C1CO1 | -3.9 | -4.9
NCC(O)=C1CO1: NCC(=O)C1CO1 | -20.9 | -21.5
CSC=C(O)CCCO: CSCC(=O)CCCO | -11.4 | -11.2
CSCC(O)=CCCO: CSCC(=O)CCCO | -10.0 | -9.8
C=C(O)C=C(O)OCC: CCOC(=O)CC(C)=O | -29.8 | -30.5
CCOC(O)=CC(C)=O: CCOC(=O)CC(C)=O | -6.6 | -7.7
C=C(O)CC(=O)OCC: CCOC(=O)CC(C)=O | -9.2 | -10.4
CCOC(=O)C=C(C)O: CCOC(=O)CC(C)=O | 3.1 | 1.7
C=C(O)OCCCF: CC(=O)OCCCF | -25.8 | -26.3
NC1C=C(O)N(F)CC1: NC1CCN(F)C(=O)C1 | -15.3 | -15.1